Conformers (computed, isolated molecules, atoms numbered as in the SMILES, hydrogens last, ±0.1 kcal/mol)

CSCCOC=O:

conformer: shape, energy above the lowest (kcal/mol)
1: C1-S2-C3-C4 66°; S2-C3-C4-O5 61°; C3-C4-O5-C6 -106°; C4-O5-C6-O7 -5°, 0.00
2: C1-S2-C3-C4 76°; S2-C3-C4-O5 -180°; C3-C4-O5-C6 82°; C4-O5-C6-O7 0°, 0.04
3: C1-S2-C3-C4 -75°; S2-C3-C4-O5 174°; C3-C4-O5-C6 80°; C4-O5-C6-O7 0°, 0.62
4: C1-S2-C3-C4 -81°; S2-C3-C4-O5 67°; C3-C4-O5-C6 82°; C4-O5-C6-O7 -1°, 1.04
5: C1-S2-C3-C4 69°; S2-C3-C4-O5 59°; C3-C4-O5-C6 78°; C4-O5-C6-O7 0°, 1.33

COc1cc(C2CCC2)[nH]n1:

1: C1-O2-C3-C4 180°; C4-C5-C6-C7 -53°, 0.00
2: C1-O2-C3-C4 180°; C4-C5-C6-C7 127°, 0.23
3: C1-O2-C3-C4 180°; C4-C5-C6-C7 100°, 0.92
4: C1-O2-C3-C4 179°; C4-C5-C6-C7 -164°, 1.55
5: C1-O2-C3-C4 0°; C4-C5-C6-C7 52°, 2.64

COC(=O)NC(=S)NC(C)(C)C:

1: C1-O2-C3-O4 0°; O2-C3-N5-C6 180°; C3-N5-C6-S7 -180°; N5-C6-N8-C9 -180°; C6-N8-C9-C10 62°; hydrogen bond N8-H···O4 1.85 Å, 0.00
2: C1-O2-C3-O4 0°; O2-C3-N5-C6 0°; C3-N5-C6-S7 180°; N5-C6-N8-C9 180°; C6-N8-C9-C10 180°, 5.04

CC(=O)Oc1ccc(Br)nc1:

1: C1-C2-O4-C5 -180°; C2-O4-C5-C6 127°, 0.00
2: C1-C2-O4-C5 1°; C2-O4-C5-C6 -95°, 4.44

O=C(O)[C@@H]1CO[C@@H](CO)C1:

1: O1-C2-O3-H11 0°; O1-C2-C4-C5 90°; O6-C7-C8-O9 60°; C7-C8-O9-H18 -55°, 0.00
2: O1-C2-O3-H11 -1°; O1-C2-C4-C5 109°; O6-C7-C8-O9 57°; C7-C8-O9-H18 -60°, 0.12
3: O1-C2-O3-H11 0°; O1-C2-C4-C5 106°; O6-C7-C8-O9 -62°; C7-C8-O9-H18 53°, 0.47

O=C(O)[C@@H]1CO[C@H](CO)C1:

1: O1-C2-O3-H11 1°; O1-C2-C4-C5 19°; O6-C7-C8-O9 -58°; C7-C8-O9-H18 55°, 0.00
2: O1-C2-O3-H11 0°; O1-C2-C4-C5 67°; O6-C7-C8-O9 59°; C7-C8-O9-H18 -49°, 0.04
3: O1-C2-O3-H11 0°; O1-C2-C4-C5 109°; O6-C7-C8-O9 -57°; C7-C8-O9-H18 56°, 0.31
4: O1-C2-O3-H11 178°; O1-C2-C4-C5 -94°; O6-C7-C8-O9 -56°; C7-C8-O9-H18 76°; hydrogen bond O3-H···O9 1.85 Å, 0.89
5: O1-C2-O3-H11 0°; O1-C2-C4-C5 62°; O6-C7-C8-O9 178°; C7-C8-O9-H18 -177°, 2.23